Conformers (computed, gas phase, atoms numbered as in the SMILES, hydrogens last, machine-learned potential, ±0.004 eV)

CC(=O)N(C(C)C)[C@@H]1CCC[C@@H](S[C@H]2CCCCCCO2)CC1

conformer  shape                                                                                               energy above the lowest (eV)
1          C1-C2-N4-C5 5°; C2-N4-C5-C6 111°; C2-N4-C8-C9 70°; C11-C12-S13-C14 -68°; C12-S13-C14-C15 179°       0.000
2          C1-C2-N4-C5 4°; C2-N4-C5-C6 112°; C2-N4-C8-C9 70°; C11-C12-S13-C14 -93°; C12-S13-C14-C15 -70°       0.007
3          C1-C2-N4-C5 4°; C2-N4-C5-C6 -124°; C2-N4-C8-C9 70°; C11-C12-S13-C14 -104°; C12-S13-C14-C15 65°      0.086
4          C1-C2-N4-C5 -2°; C2-N4-C5-C6 -115°; C2-N4-C8-C9 62°; C11-C12-S13-C14 46°; C12-S13-C14-C15 75°       0.154
5          C1-C2-N4-C5 177°; C2-N4-C5-C6 -142°; C2-N4-C8-C9 -126°; C11-C12-S13-C14 -82°; C12-S13-C14-C15 -64°  0.159

CC(=O)N(C(C)C)[C@@H]1CCC[C@H](S[C@@H]2CCCCCCO2)CC1

conformer  shape                                                                                              energy above the lowest (eV)
1          C1-C2-N4-C5 -4°; C2-N4-C5-C6 123°; C2-N4-C8-C9 60°; C11-C12-S13-C14 148°; C12-S13-C14-C15 -177°    0.000
2          C1-C2-N4-C5 -177°; C2-N4-C5-C6 -128°; C2-N4-C8-C9 78°; C11-C12-S13-C14 55°; C12-S13-C14-C15 179°   0.051
3          C1-C2-N4-C5 180°; C2-N4-C5-C6 119°; C2-N4-C8-C9 65°; C11-C12-S13-C14 -82°; C12-S13-C14-C15 -170°   0.061
4          C1-C2-N4-C5 178°; C2-N4-C5-C6 65°; C2-N4-C8-C9 -125°; C11-C12-S13-C14 61°; C12-S13-C14-C15 179°    0.086
5          C1-C2-N4-C5 -177°; C2-N4-C5-C6 -69°; C2-N4-C8-C9 60°; C11-C12-S13-C14 167°; C12-S13-C14-C15 -159°  0.174

CC(=O)N([C@@H](C)CNO)[C@@]1(C(F)(F)F)O[C@H]1S(N)(=O)=O

conformer  shape                                                                                                                                                       energy above the lowest (eV)
1          C1-C2-N4-C5 5°; C2-N4-C5-C6 112°; N4-C5-C7-N8 56°; C5-C7-N8-O9 54°; C7-N8-O9-H31 126°; hydrogen bond N18-H···O3 2.09 Å                                      0.000
2          C1-C2-N4-C5 -4°; C2-N4-C5-C6 -62°; N4-C5-C7-N8 77°; C5-C7-N8-O9 55°; C7-N8-O9-H31 126°; hydrogen bond N8-H···O20 2.24 Å; hydrogen bond N18-H···O3 2.01 Å    0.012
3          C1-C2-N4-C5 174°; C2-N4-C5-C6 -66°; N4-C5-C7-N8 49°; C5-C7-N8-O9 56°; C7-N8-O9-H31 111°; hydrogen bond N8-H···O19 2.06 Å; hydrogen bond N18-H···O9 2.00 Å   0.031
4          C1-C2-N4-C5 4°; C2-N4-C5-C6 -48°; N4-C5-C7-N8 -66°; C5-C7-N8-O9 -168°; C7-N8-O9-H31 126°; hydrogen bond N8-H···O20 2.14 Å; hydrogen bond N18-H···O3 2.04 Å  0.069